## Computed bond dissociation enthalpies of O=P(O)(O)c1ccc(Cl)o1 (isolated molecules, 298.15 K, from a machine-learned potential, ±0.02 eV)

{"bond": "C-Cl", "radicals_formed": "O=P(O)(O)c1cc[c]o1 + chlorine atom, [Cl]", "bond_dissociation_enthalpy_ev": 4.373}
{"bond": "C-P", "radicals_formed": "O=[P](O)O + Clc1cc[c]o1", "bond_dissociation_enthalpy_ev": 4.732}
{"bond": "O-H", "radicals_formed": "[O]P(=O)(O)c1ccc(Cl)o1 + hydrogen atom, [H]", "bond_dissociation_enthalpy_ev": 4.988}
{"bond": "O-P", "radicals_formed": "O=[P](O)c1ccc(Cl)o1 + hydroxyl radical, [OH]", "bond_dissociation_enthalpy_ev": 5.247}
{"bond": "C-H", "radicals_formed": "O=P(O)(O)c1[c]cc(Cl)o1 + hydrogen atom, [H]", "bond_dissociation_enthalpy_ev": 5.252}
{"bond": "C-H", "radicals_formed": "O=P(O)(O)c1c[c]c(Cl)o1 + hydrogen atom, [H]", "bond_dissociation_enthalpy_ev": 5.272}